# Calculated bond dissociation enthalpy by substituent (isolated molecules, 298.15 K, machine-learned potential, ±0.02 eV)

substituent: molecule | product | bond dissociation enthalpy (eV)
H: Cc1ccc(C(C)(O)C#N)cc1 | Cc1ccc(C(C)([O])C#N)cc1 + [H] | 4.702
tert-butyl: Cc1ccc(C(O)(C#N)CC(C)(C)C)cc1 | Cc1ccc(C([O])(C#N)CC(C)(C)C)cc1 + [H] | 4.626
mercapto: Cc1ccc(C(O)(C#N)CS)cc1 | Cc1ccc(C([O])(C#N)CS)cc1 + [H] | 4.781
acetoxy: CC(=O)OCC(O)(C#N)c1ccc(C)cc1 | CC(=O)OCC([O])(C#N)c1ccc(C)cc1 + [H] | 4.788
nitro: Cc1ccc(C(O)(C#N)C[N+](=O)[O-])cc1 | Cc1ccc(C([O])(C#N)C[N+](=O)[O-])cc1 + [H] | 4.838